Distorted molecules, calculated positions (Å), displacements from the relaxed shape (Å), forces (eV/Å, ±0.009) and work on the way back, half of force times distance (eV). Atoms in the order of the SMILES, hydrogens last

**FCn1ccnn1**

F1: at (-1.32, 1.83, -0.84); moved by (0.01, -0.02, -0.01); force (0.27, 0.37, 0.39); work (0.00)
C2: at (-0.38, 1.63, 0.15); moved by (0.01, 0.04, 0.01); force (-1.18, -2.55, -0.78); work (0.06)
N3: at (0.11, 0.26, -0.01); moved by (-0.02, -0.02, 0.01); force (1.00, 4.61, -0.51); work (0.06)
C4: at (-0.44, -0.85, 0.31); moved by (-0.02, 0.06, 0.00); force (-0.04, -4.83, 0.07); work (0.14)
C5: at (0.50, -1.82, -0.15); moved by (0.01, 0.01, -0.02); force (-2.43, -0.05, 1.59); work (0.03)
N6: at (1.52, -1.18, -0.65); moved by (-0.02, -0.01, 0.05); force (1.50, 0.21, -1.30); work (0.05)
N7: at (1.29, 0.09, -0.63); moved by (-0.03, -0.02, 0.00); force (0.44, 0.88, 0.21); work (0.02)
H8: at (0.44, 2.27, 0.03); moved by (0.01, -0.02, 0.00); force (0.91, 0.87, -0.12); work (0.00)
H9: at (-0.88, 1.68, 1.11); moved by (0.00, 0.00, 0.00); force (-0.05, 0.32, 0.25); work (0.00)
H10: at (-1.38, -1.00, 0.80); moved by (-0.01, 0.00, 0.00); force (-0.26, 0.27, 0.09); work (0.00)
H11: at (0.48, -2.89, -0.10); moved by (0.01, 0.01, -0.02); force (-0.15, -0.09, 0.11); work (0.00)

Sum of the work: 0.37 eV. Energy above the relaxed shape: 0.38 eV

**C#CC/C=C(\CC)C1CC1**

C1: at (1.77, -1.85, 3.02); moved by (0.02, 0.03, 0.01); force (1.82, 2.49, -6.41); work (-0.02)
C2: at (2.10, -1.42, 1.86); moved by (0.17, -0.04, -0.06); force (-2.69, -0.54, 4.51); work (0.35)
C3: at (2.06, -0.61, 0.56); moved by (-0.06, 0.15, -0.05); force (7.66, -9.84, 0.85); work (0.99)
C4: at (1.21, 0.38, 0.39); moved by (0.07, 0.01, -0.01); force (-6.47, 5.55, -0.22); work (0.20)
C5: at (0.22, 0.39, -0.53); moved by (-0.02, -0.06, 0.06); force (0.75, 0.50, -1.56); work (0.07)
C6: at (0.08, -0.78, -1.76); moved by (-0.01, -0.19, -0.10); force (-4.56, 10.94, 1.17); work (1.08)
C7: at (-0.94, -1.62, -1.38); moved by (-0.06, 0.09, -0.12); force (-0.26, -5.69, 5.54); work (0.58)
C8: at (-0.66, 1.62, -0.68); moved by (0.07, 0.04, -0.01); force (-1.63, -1.82, 1.35); work (0.10)
C9: at (-1.08, 2.45, 0.56); moved by (0.00, 0.01, 0.06); force (-0.28, -0.85, -1.71); work (0.06)
C10: at (-2.09, 1.42, -0.01); moved by (0.00, -0.03, 0.00); force (0.42, 0.87, 0.32); work (0.01)
H11: at (1.57, -2.36, 3.89); moved by (-0.03, -0.05, -0.07); force (-0.18, -0.80, 1.41); work (0.03)
H12: at (2.03, -1.59, -0.19); moved by (0.02, -0.07, -0.03); force (-0.27, 2.75, 1.15); work (0.12)
H13: at (3.16, -0.36, 0.52); moved by (0.02, 0.02, -0.03); force (-0.86, 0.33, -0.48); work (0.00)
H14: at (1.15, 1.16, 1.21); moved by (-0.04, 0.00, 0.07); force (0.38, -0.74, -1.22); work (0.05)
H15: at (1.00, -1.00, -1.92); moved by (-0.05, 0.03, 0.00); force (5.56, -2.47, -1.49); work (0.18)
H16: at (-0.35, 0.01, -2.58); moved by (-0.06, 0.12, -0.01); force (1.32, -2.12, 1.19); work (0.17)
H17: at (-0.57, -2.20, -0.21); moved by (-0.05, 0.03, 0.16); force (-0.96, 1.37, -3.24); work (0.21)
H18: at (-1.93, -1.38, -1.09); moved by (-0.07, -0.08, -0.06); force (-0.85, 1.48, -0.07); work (0.03)
H19: at (-1.02, -2.43, -2.02); moved by (-0.03, 0.01, 0.04); force (-0.32, -1.90, -1.35); work (0.03)
H20: at (-0.70, 2.03, -1.70); moved by (0.05, -0.04, -0.07); force (0.09, 0.17, 0.87); work (0.03)
H21: at (-1.24, 3.49, 0.30); moved by (0.02, 0.00, -0.01); force (-0.14, -0.17, 0.40); work (0.00)
H22: at (-0.67, 2.24, 1.55); moved by (-0.05, 0.01, 0.09); force (0.12, 0.11, -0.41); work (0.02)
H23: at (-3.03, 1.79, -0.45); moved by (-0.08, -0.03, 0.09); force (0.89, -0.12, -0.02); work (0.03)
H24: at (-2.26, 0.54, 0.63); moved by (-0.01, -0.03, 0.04); force (0.46, 0.51, -0.59); work (0.02)

Sum of the work: 4.34 eV. Energy above the relaxed shape: 4.43 eV

**C/C=C/N**

C1: at (0.64, -0.40, -1.54); moved by (0.00, 0.00, 0.00); force (0.00, -0.24, 0.02); work (0.00)
C2: at (0.05, -0.50, -0.17); moved by (0.00, 0.00, 0.00); force (-0.53, -3.21, 1.26); work (0.00)
C3: at (-0.29, 0.56, 0.56); moved by (0.00, 0.00, 0.00); force (-0.10, -0.30, 0.22); work (0.00)
N4: at (-0.95, 0.52, 1.80); moved by (0.00, 0.00, 0.00); force (-0.01, 0.03, -0.01); work (0.00)
H5: at (0.78, 0.64, -1.82); moved by (0.00, 0.00, 0.00); force (-0.03, 0.03, 0.04); work (0.00)
H6: at (-0.01, -0.86, -2.29); moved by (0.00, 0.00, 0.00); force (0.00, 0.01, 0.00); work (0.00)
H7: at (1.61, -0.90, -1.60); moved by (0.00, 0.00, 0.00); force (-0.01, 0.00, 0.00); work (0.00)
H8: at (-0.16, -1.70, 0.31); moved by (-0.04, -0.20, 0.08); force (0.62, 3.71, -1.46); work (0.44)
H9: at (-0.14, 1.56, 0.17); moved by (0.00, 0.00, 0.00); force (0.02, -0.03, -0.05); work (0.00)
H10: at (-0.66, 1.26, 2.43); moved by (0.00, 0.00, 0.00); force (0.01, 0.02, 0.01); work (0.00)
H11: at (-0.90, -0.37, 2.26); moved by (0.00, 0.00, 0.00); force (0.02, -0.02, -0.04); work (0.00)

Sum of the work: 0.44 eV. Energy above the relaxed shape: 0.54 eV

**CC(=O)CCO/C=C/S**

C1: at (-3.21, 0.19, 1.53); moved by (-0.05, -0.07, -0.19); force (7.53, 2.35, 14.67); work (1.66)
C2: at (-1.82, 0.61, 1.35); moved by (-0.08, 0.10, 0.05); force (-0.57, -7.06, -4.94); work (0.45)
O3: at (-1.15, 1.39, 1.84); moved by (-0.09, 0.01, 0.02); force (2.51, 4.26, 2.66); work (0.07)
C4: at (-1.12, -0.53, 0.22); moved by (0.07, -0.17, 0.02); force (-2.95, 13.87, -2.41); work (1.31)
C5: at (0.19, -0.03, -0.04); moved by (-0.06, 0.03, 0.06); force (4.57, -1.74, -1.23); work (0.20)
O6: at (0.75, -0.95, -1.10); moved by (0.10, -0.03, 0.06); force (-1.66, -0.47, 0.10); work (0.07)
C7: at (1.97, -0.85, -1.61); moved by (0.05, -0.06, -0.03); force (-0.22, 0.61, 0.89); work (0.04)
C8: at (2.91, -0.01, -1.17); moved by (0.06, -0.05, -0.06); force (-1.66, 2.59, 2.59); work (0.19)
S9: at (4.46, -0.02, -1.88); moved by (-0.04, 0.06, -0.15); force (1.03, -5.03, 1.27); work (0.27)
H10: at (-3.18, -0.67, 2.16); moved by (0.06, 0.07, 0.01); force (0.11, -1.44, -0.58); work (0.05)
H11: at (-3.79, 0.23, 0.89); moved by (0.03, -0.06, 0.03); force (-9.15, 0.11, -10.86); work (0.30)
H12: at (-3.58, 0.84, 2.44); moved by (-0.11, -0.15, -0.02); force (0.10, -0.28, -1.82); work (-0.03)
H13: at (-1.80, -0.34, -0.66); moved by (0.00, -0.11, 0.03); force (0.67, -0.06, 0.53); work (-0.01)
H14: at (-1.22, -1.40, 0.38); moved by (0.09, 0.01, -0.11); force (-0.88, -11.39, 2.96); work (0.26)
H15: at (0.37, 0.97, -0.47); moved by (-0.01, -0.01, -0.07); force (-0.56, -0.14, 0.84); work (0.03)
H16: at (0.85, -0.30, 0.82); moved by (-0.03, -0.07, 0.04); force (-0.33, 1.13, -0.35); work (0.04)
H17: at (2.14, -1.57, -2.38); moved by (0.00, -0.09, 0.01); force (0.05, -0.19, -0.39); work (-0.01)
H18: at (2.59, 0.74, -0.25); moved by (-0.08, 0.01, 0.05); force (1.20, -1.97, -2.46); work (0.12)
H19: at (4.59, 1.12, -2.24); moved by (0.03, 0.00, 0.09); force (0.22, 4.84, -1.47); work (0.06)

Sum of the work: 5.07 eV. Energy above the relaxed shape: 4.70 eV